# Computed geometry and vibrations (gas phase, Å, at the energy minimum)

## C=C(C)/C=C/C=C\C=C\C(=O)OC, C11H14O2

27
C11H14O2
O 0.413 4.510 -1.758
H -1.206 -5.149 2.827
H 0.069 -5.491 1.532
C 1.230 -1.396 -0.950
C -0.287 5.679 -1.325
H -2.174 -2.031 1.628
C 0.679 1.023 -1.036
H -1.359 5.543 -1.442
H -0.273 -1.004 0.579
C -0.598 -3.489 1.662
H -0.068 5.885 -0.281
C -1.489 -2.492 2.341
H 1.549 2.407 -2.396
H -0.904 -1.691 2.794
H 1.824 -2.199 -1.371
H -0.036 0.948 -0.226
O -0.711 3.369 -0.180
C 0.096 3.393 -1.079
H 0.068 6.484 -1.958
C -0.579 -4.781 2.028
C 0.344 -1.769 0.127
C 0.857 2.237 -1.583
H -2.076 -2.972 3.120
H 2.090 -0.027 -2.283
H 0.892 -3.793 0.119
C 0.266 -3.037 0.582
C 1.384 -0.157 -1.472

Vibrational wavenumbers, cm⁻¹: 32, 41, 44, 86, 117, 146, 156, 186, 205, 212, 217, 236, 286, 320, 372, 411, 423, 485, 529, 536, 666, 702, 732, 738, 808, 864, 882, 888, 911, 941, 964, 1001, 1002, 1023, 1036, 1049, 1066, 1068, 1171, 1186, 1206, 1224, 1259, 1289, 1305, 1329, 1347, 1357, 1414, 1440, 1460, 1478, 1491, 1496, 1505, 1508, 1610, 1658, 1669, 1680, 1773, 3037, 3065, 3099, 3135, 3143, 3146, 3147, 3151, 3172, 3179, 3180, 3193, 3199, 3238
Zero-point energy: 588.1 kJ/mol
Entropy at 298.15 K (vibrations below 60 cm^-1 counted as 60): 504.4 J/(mol K)
Rotational constants (GHz): 1.982, 0.231, 0.207

## C=C(C)/C=C/C=C/C=C\C(C)=O, C11H14O

26
C11H14O
C -0.495 -2.172 -3.340
H -0.613 -0.436 -1.113
H -0.647 -4.084 -4.296
C 0.116 0.814 1.185
H 1.490 2.453 4.553
H 0.076 3.613 4.828
H -0.834 1.151 0.788
H 0.223 -2.879 -5.230
C 0.329 -0.761 -0.696
C 0.722 -2.417 -2.537
H -1.550 -2.773 -5.097
C 0.537 2.844 4.225
H -2.112 2.128 2.569
C 0.604 1.353 2.321
H -1.282 3.371 1.647
C -1.371 2.925 2.638
H 1.393 -3.176 -2.920
H 1.559 0.997 2.696
O -1.339 -1.343 -3.050
C -0.635 -3.029 -4.574
C 0.804 -0.214 0.445
C -0.050 2.389 3.105
H 1.756 -0.556 0.841
H 1.998 -2.088 -0.925
C 1.064 -1.789 -1.389
H -1.742 3.682 3.324

Vibrational wavenumbers, cm⁻¹: 33, 43, 52, 84, 124, 143, 146, 211, 227, 251, 252, 266, 379, 385, 396, 476, 514, 516, 581, 606, 706, 714, 770, 848, 866, 867, 907, 912, 967, 982, 999, 1000, 1035, 1041, 1047, 1068, 1123, 1184, 1210, 1222, 1260, 1315, 1323, 1328, 1354, 1391, 1415, 1446, 1461, 1476, 1484, 1490, 1505, 1604, 1642, 1657, 1674, 1739, 3037, 3041, 3100, 3110, 3134, 3135, 3138, 3143, 3147, 3166, 3169, 3174, 3214, 3238
Zero-point energy: 572.2 kJ/mol
Entropy at 298.15 K (vibrations below 60 cm^-1 counted as 60): 486.7 J/(mol K)
Rotational constants (GHz): 3.157, 0.258, 0.239

## C=C(C)/C=C/C=C\C=C/C(C)=O, C11H14O

26
C11H14O
C -0.729 -0.988 -4.877
H -0.269 1.555 -4.696
C -0.204 1.133 -3.697
C 0.693 0.941 5.338
H -0.014 1.768 5.409
C 0.002 -0.950 1.211
H -0.655 -2.151 -2.547
C -0.206 -0.559 -1.259
H -0.923 1.647 -3.058
C 0.497 0.899 2.821
H -0.433 -2.417 -0.211
H -0.054 -1.669 2.013
H -0.920 -2.052 -4.887
H 1.693 1.375 5.292
O 0.164 -1.050 4.150
C 0.423 0.138 4.089
C 0.307 0.413 1.574
C -0.216 -1.365 -0.061
H 0.400 1.129 0.766
H 0.727 1.953 2.924
H 0.791 1.339 -3.300
C -0.451 -1.087 -2.476
H -0.003 0.501 -1.176
H 0.606 0.302 6.210
C -0.472 -0.343 -3.727
H -0.753 -0.465 -5.822

Vibrational wavenumbers, cm⁻¹: 30, 34, 57, 64, 127, 144, 151, 204, 208, 215, 288, 302, 343, 410, 413, 477, 520, 534, 607, 616, 705, 740, 769, 839, 842, 866, 885, 911, 974, 982, 1001, 1003, 1030, 1031, 1044, 1047, 1068, 1166, 1209, 1238, 1274, 1292, 1333, 1353, 1390, 1401, 1414, 1447, 1472, 1484, 1486, 1491, 1506, 1595, 1640, 1654, 1673, 1740, 3035, 3041, 3097, 3110, 3134, 3143, 3147, 3152, 3156, 3166, 3175, 3188, 3230, 3239
Zero-point energy: 572.7 kJ/mol
Entropy at 298.15 K (vibrations below 60 cm^-1 counted as 60): 487.6 J/(mol K)
Rotational constants (GHz): 3.443, 0.265, 0.247